Bonds broken and formed, calculated (gas phase, 298.15 K, bond dissociation enthalpies in kJ/mol, from a machine-learned potential, ±2 kJ/mol)

NC(O)CC1CCC1 + chlorine (ClCl) → NCl + OC(Cl)CC1CCC1
Broken: N-C in NC(O)CC1CCC1 371.2, Cl-Cl in chlorine (ClCl) 242.0
Formed: N-Cl in NCl 256.4, C-Cl in OC(Cl)CC1CCC1 355.4
ΔH = 613.2 - 611.8 = 1.4 kJ/mol

Clc1c[nH]cn1 + hydrogen sulfide (S) → Sc1[nH]cnc1Cl + hydrogen ([H][H])
Broken: C-H in Clc1c[nH]cn1 510.8, S-H in hydrogen sulfide (S) 380.5
Formed: C-S in Sc1[nH]cnc1Cl 406.6, H-H in hydrogen ([H][H]) 435.4
ΔH = 891.3 - 842.0 = 49.3 kJ/mol

COC(=O)C(N)F + methane (C) → methyl acetate (COC(C)=O) + NCF
Broken: C-C in COC(=O)C(N)F 376.8, C-H in methane (C) 438.0
Formed: C-C in methyl acetate (COC(C)=O) 395.3, C-H in NCF 416.9
ΔH = 814.8 - 812.2 = 2.6 kJ/mol

CCCCS(C)(=O)=O + hydrogen sulfide (S) → CS(=O)(=O)CCCCS + hydrogen ([H][H])
Broken: C-H in CCCCS(C)(=O)=O 425.7, S-H in hydrogen sulfide (S) 380.5
Formed: C-S in CS(=O)(=O)CCCCS 312.8, H-H in hydrogen ([H][H]) 435.4
ΔH = 806.2 - 748.2 = 58.0 kJ/mol